## Heats of reaction (computed, isolated molecules, 298.15 K, ±0.5 kcal/mol)

| reaction | ΔH (kcal/mol) | Gibbs energy of reaction (kcal/mol) |
| --- | --- | --- |
| CCNC(=O)CN + methane (C) = ethane (CC) + CNC(=O)CN | 4.7 | 3.3 |